## Enthalpies of isomers (computed, gas phase, 298.15 K)

### C5H10ClNO2S (±0.2 kcal/mol)

isomer	enthalpy above the lowest of these (kcal/mol)
NS(=O)(=O)[C@H]1CCC[C@H]1Cl	2.2
NS(=O)(=O)[C@H]1CCC[C@@H]1Cl	0.0

### C6H10O3S (±0.2 kcal/mol)

isomer	enthalpy above the lowest of these (kcal/mol)
COCC(=O)/C=C\[C@H](O)S	1.1
COCC(=O)/C=C/[C@H](O)S	0.0

### C10H10FNO (±0.2 kcal/mol)

isomer	enthalpy above the lowest of these (kcal/mol)
Cc1ccc([C@H]2C(=O)N[C@@H]2F)cc1	0.0
Cc1ccc([C@H]2C(=O)N[C@H]2F)cc1	0.9

### C11H10O2 (±0.6 kcal/mol)

isomer	enthalpy above the lowest of these (kcal/mol)
COc1cocc1-c1ccccc1	13.3
O=C(O)[C@H]1C=C(c2ccccc2)C1	0.0
COC(=O)C#CCc1ccccc1	24.0
C#CCC(=O)c1cccc(CO)c1	30.5
C#C[C@H]1CC[C@H](c2ccco2)C1=O	41.3

### C18H29ClN2O (±0.3 kcal/mol)

isomer	enthalpy above the lowest of these (kcal/mol)
C=C(C[C@H]1CCN[C@H]1NC(C)=O)C[C@@]12CCC[C@@H]1C[C@H](Cl)C2	0.0
C=C(C[C@H]1CCN[C@H]1NC(C)=O)C[C@@]12CCC[C@H]1C[C@H](Cl)C2	9.4
C=C(C[C@H]1CCN[C@H]1NC(C)=O)C[C@]12CCC[C@@H]1C[C@H](Cl)C2	9.0

### C8H9FO2 (±0.2 kcal/mol)

isomer	enthalpy above the lowest of these (kcal/mol)
F[C@H](Cc1ccco1)[C@@H]1CO1	0.7
F[C@H](Cc1ccco1)[C@H]1CO1	0.0

### C12H15NO2 (±0.7 kcal/mol)

isomer	enthalpy above the lowest of these (kcal/mol)
NC(=O)[C@H]1CCC[C@@H](c2ccccc2)O1	0.0
C=C(C)[C@H](NCc1ccccc1)C(=O)O	17.9
C=C(C)[C@H](Nc1ccc(C)cc1)C(=O)O	12.3
CC(=O)N[C@H]1CO[C@@H](c2ccccc2)C1	9.1

### C7H6N2OS (±0.5 kcal/mol)

isomer	enthalpy above the lowest of these (kcal/mol)
C#Cc1nc(O)cc(SC)n1	37.5
CC(=O)Nc1cscc1C#N	0.0
C#Cc1nc(NC(C)=O)cs1	32.1